**Tautomers (calculated, isolated molecules, 298.15 K, ±0.4 kcal/mol)**

| tautomer A | tautomer B | ΔH (A to B) (kcal/mol) | ΔG (A to B) (kcal/mol) | B at equilibrium (%) |
| --- | --- | --- | --- | --- |
| CC(C)CC=S | CC(C)C=CS | -0.9 | -1.5 | 92 |
| CC(F)=S | C=C(F)S | 9.6 | 9.5 | <1 |
| CC([SiH3])=S | C=C([SiH3])S | -0.8 | -0.4 | 67 |
| CCC(=S)CC#N | CC=C(S)CC#N | -1.3 | -1.6 | 94 |
| CCC(=S)CC#N | CCC(S)=CC#N | -4.6 | -4.5 | >99 |
| CCC(=S)CC(N)=O | CCC(=S)CC(=N)O | 13.1 | 13.1 | <1 |
| CCC(=S)CC(N)=O | CCC(S)=CC(=N)O | 11.7 | 11.7 | <1 |
| CCC(=S)CC(N)=O | CC=C(S)C=C(N)O | 18.6 | 18.5 | <1 |
| CCC(=S)CCC(C)=O | CCC(=S)CC=C(C)O | 10.0 | 10.5 | <1 |
| CCC(=S)CCC(C)=O | C=C(O)CCC(=S)CC | 14.0 | 14.3 | <1 |
| CCC(=S)CCC(C)=O | CCC(S)=CCC(C)=O | 2.5 | 2.3 | 2 |
| CCC(=S)CCC(C)=O | CC=C(S)CCC(C)=O | 2.2 | 1.5 | 7 |
| CCC(=S)CCOC | CC=C(S)CCOC | 1.5 | 0.5 | 32 |
| CCC(=S)CCOC | CCC(S)=CCOC | 2.9 | 2.4 | 2 |